Conformers, calculated (gas phase, atoms numbered as in the SMILES, hydrogens last, from a machine-learned potential, ±0.1 kcal/mol)

N#Cc1ccc2c(B(O)O)ncnc2c1:

conformer: shape | energy above the lowest (kcal/mol)
1: C6-C7-B8-O9 180°; C7-B8-O9-H18 0°; C7-B8-O10-H19 -180°; hydrogen bond O9-H···N11 2.15 Å | 0.00
2: C6-C7-B8-O9 -27°; C7-B8-O9-H18 -6°; C7-B8-O10-H19 5°; hydrogen bond O10-H···N11 2.28 Å | 6.05
3: C6-C7-B8-O9 -146°; C7-B8-O9-H18 -178°; C7-B8-O10-H19 178° | 8.99

O=C(O)[C@H]1C[C@H]2CCCC[C@@H]2CO1:

1: O1-C2-O3-H14 180°; O1-C2-C4-C5 57°; C2 on C4 equatorial; C7 on C6 equatorial; C10 on C11 equatorial; C5 on C6 equatorial; C12 on C11 equatorial; hydrogen bond O3-H···O13 1.89 Å | 0.00
2: O1-C2-O3-H14 1°; O1-C2-C4-C5 -107°; C2 on C4 equatorial; C7 on C6 equatorial; C10 on C11 equatorial; C5 on C6 equatorial; C12 on C11 equatorial | 2.57
3: O1-C2-O3-H14 -1°; O1-C2-C4-C5 11°; C2 on C4 equatorial; C7 on C6 equatorial; C10 on C11 equatorial; C5 on C6 equatorial; C12 on C11 equatorial | 2.79
4: O1-C2-O3-H14 180°; O1-C2-C4-C5 58°; hydrogen bond O3-H···O13 1.89 Å | 5.97

O=C(O)[C@H]1C[C@@H]2CCCC[C@H]2CO1:

1: O1-C2-O3-H14 -180°; O1-C2-C4-C5 55°; hydrogen bond O3-H···O13 1.89 Å | 0.00
2: O1-C2-O3-H14 0°; O1-C2-C4-C5 -114° | 2.38
3: O1-C2-O3-H14 -1°; O1-C2-C4-C5 8° | 2.56
4: O1-C2-O3-H14 -179°; O1-C2-C4-C5 57°; hydrogen bond O3-H···O13 1.86 Å | 5.40

O=C(O)[C@H]1C[C@@H]2CCCC[C@@H]2CO1:

1: O1-C2-O3-H14 180°; O1-C2-C4-C5 58°; C2 on C4 equatorial; C7 on C6 axial; C10 on C11 equatorial; C5 on C6 equatorial; C12 on C11 axial; hydrogen bond O3-H···O13 1.88 Å | 0.00
2: O1-C2-O3-H14 -1°; O1-C2-C4-C5 -125°; C2 on C4 axial; C7 on C6 equatorial; C10 on C11 axial; C5 on C6 axial; C12 on C11 equatorial | 1.54
3: O1-C2-O3-H14 1°; O1-C2-C4-C5 27°; C2 on C4 axial; C7 on C6 equatorial; C10 on C11 axial; C5 on C6 axial; C12 on C11 equatorial | 1.68
4: O1-C2-O3-H14 1°; O1-C2-C4-C5 -107°; C2 on C4 equatorial; C7 on C6 axial; C10 on C11 equatorial; C5 on C6 equatorial; C12 on C11 axial | 2.57
5: O1-C2-O3-H14 180°; O1-C2-C4-C5 57°; hydrogen bond O3-H···O13 1.89 Å | 4.92

C#CC[C@H](C=C)C[C@H](C=C)SC:

1: C2-C3-C4-C5 68°; C3-C4-C5-C6 -110°; C3-C4-C7-C8 -168°; C4-C7-C8-C9 -173°; C7-C8-C9-C10 -11° | 0.00
2: C2-C3-C4-C5 63°; C3-C4-C5-C6 122°; C3-C4-C7-C8 -176°; C4-C7-C8-C9 -173°; C7-C8-C9-C10 -1° | 0.13
3: C2-C3-C4-C5 -172°; C3-C4-C5-C6 -12°; C3-C4-C7-C8 -174°; C4-C7-C8-C9 179°; C7-C8-C9-C10 116° | 0.28
4: C2-C3-C4-C5 72°; C3-C4-C5-C6 -9°; C3-C4-C7-C8 -176°; C4-C7-C8-C9 179°; C7-C8-C9-C10 -8° | 0.40
5: C2-C3-C4-C5 -64°; C3-C4-C5-C6 123°; C3-C4-C7-C8 -175°; C4-C7-C8-C9 -178°; C7-C8-C9-C10 117° | 0.47

CSc1c(N(C)N)cc(OC(F)(F)F)c2noc(NC(C)=O)c12:

1: C1-S2-C3-C4 -68°; C3-C4-N5-C6 -76°; C4-N5-N7-H30 -146°; C8-C9-O10-C11 -86°; C9-O10-C11-F12 -175° | 0.00
2: C1-S2-C3-C4 -67°; C3-C4-N5-C6 -87°; C4-N5-N7-H30 -76°; C8-C9-O10-C11 2°; C9-O10-C11-F12 179° | 1.87
3: C1-S2-C3-C4 -68°; C3-C4-N5-C6 -77°; C4-N5-N7-H30 -147°; C8-C9-O10-C11 -2°; C9-O10-C11-F12 -59° | 1.88
4: C1-S2-C3-C4 -65°; C3-C4-N5-C6 -76°; C4-N5-N7-H30 -148°; C8-C9-O10-C11 -85°; C9-O10-C11-F12 -174° | 2.00
5: C1-S2-C3-C4 -66°; C3-C4-N5-C6 166°; C4-N5-N7-H30 170°; C8-C9-O10-C11 6°; C9-O10-C11-F12 -63° | 3.26